Computed geometry (gas phase, Å, at the energy minimum):

26
C9H12N4O
N -0.988 1.372 -0.513
C 0.897 0.901 0.617
C -2.971 -0.249 -2.987
C -4.350 0.998 -1.536
C 1.919 -0.925 1.165
H 3.036 0.723 0.265
H 2.092 -0.163 -0.968
C 3.129 -1.490 1.862
C -2.121 0.904 -1.254
H 1.638 0.654 2.645
H -2.799 -0.887 -3.845
C 1.043 0.094 1.926
H -5.308 1.372 -1.200
H 0.919 1.989 0.661
H 2.810 -2.139 2.684
N -1.889 0.108 -2.293
O 3.911 -0.410 2.357
H 0.123 -0.257 2.388
N -3.285 1.393 -0.839
C 2.133 0.147 0.073
H 1.311 -1.744 0.782
C -4.247 0.166 -2.641
H 4.680 -0.770 2.800
H -5.114 -0.132 -3.209
H 3.712 -2.092 1.158
N -0.280 0.439 -0.101
SMILES: OC[C@@H]1C[C@@H](/N=N/c2ncccn2)C1

25
C11H14
H 1.269 -0.016 1.324
H 0.069 3.790 -0.828
H -0.801 -3.612 0.688
H 1.483 2.124 1.368
C -0.405 -2.675 0.319
H 1.083 1.693 -1.672
H -0.735 2.860 0.521
H -0.634 -2.820 2.912
C 0.101 2.945 -0.158
H 0.072 -1.318 -4.486
H -0.994 -1.091 3.030
H 2.320 3.011 0.019
C -0.667 -0.509 -2.501
C 1.440 2.481 0.350
C 0.451 -0.393 0.719
H -0.233 -2.587 -0.745
H -1.750 -0.734 -0.727
C 0.049 0.367 -0.310
C -0.283 -1.824 2.649
C -1.114 0.009 -1.207
H -1.711 0.908 -1.379
C -0.111 -1.679 1.163
C -0.270 -0.938 -3.555
H 0.664 -1.646 3.162
C 0.704 1.655 -0.657
SMILES: C#CC/C(=C\C(=C)C)C1CC1

24
C8H15N
H 3.105 -0.449 0.109
H -2.683 0.046 1.962
N 3.202 -1.377 0.504
H -2.212 2.412 -0.969
H 0.675 1.450 -1.320
C -0.263 -1.095 -0.225
H 1.083 -2.433 -1.073
H -0.154 2.599 -2.375
H -0.224 -0.247 1.778
H 0.210 3.036 -0.707
H -2.878 -0.461 0.223
C -0.765 -0.214 0.844
H 1.550 -1.300 1.760
C -1.436 1.645 -0.902
C -1.381 1.134 0.514
H -1.744 0.843 -1.575
C -0.099 2.217 -1.356
H 2.010 -2.903 1.239
C -2.257 0.013 0.971
H -1.176 1.900 1.252
C 0.857 -1.829 -0.200
H -0.879 -1.155 -1.116
H 3.580 -1.956 -0.236
C 1.879 -1.875 0.897
SMILES: CC[C@H]1C[C@H]1/C=C\CN

24
C8H15N
C 0.266 -1.484 -0.537
C -0.410 -0.672 0.488
C -0.890 -0.556 -2.593
C 0.061 -1.454 -1.859
H 0.633 2.223 0.408
C 0.375 -0.211 1.693
N -0.239 0.466 -3.422
H -1.578 -1.016 2.353
H -1.555 -0.047 -1.898
C 0.909 2.233 1.462
H -0.940 1.386 2.175
H 1.981 2.045 1.525
H 0.305 0.019 -4.150
H 1.016 -2.170 -0.153
H 0.720 3.231 1.854
H 0.399 1.208 3.289
C 0.131 1.173 2.231
H 0.663 -2.110 -2.480
H 0.426 0.978 -2.855
H -1.166 0.021 0.145
H 1.408 -0.540 1.719
H -0.329 -2.297 2.004
C -0.657 -1.279 1.853
H -1.526 -1.148 -3.251
SMILES: CC[C@H]1C[C@@H]1/C=C\CN

29
C9H17NO2
O -2.094 -1.935 -2.512
H 2.472 2.543 -0.210
H -0.836 -3.294 0.294
C -0.182 -1.131 2.000
H 0.702 4.044 -1.127
N 0.415 -0.886 0.701
H 0.244 1.668 1.683
H -1.016 -0.456 2.205
H -0.535 -2.153 2.079
C -1.591 -2.969 -1.694
H -1.207 1.946 -0.325
O 0.386 -1.118 -1.549
C 1.397 0.188 0.621
C -0.059 -1.432 -0.447
H 2.098 3.290 1.357
H 0.185 1.601 -1.368
H 1.906 0.090 -0.335
H -0.108 4.061 0.449
H -0.745 -3.467 -2.174
C 0.768 1.560 0.730
H 0.578 -0.976 2.763
H -2.392 -3.696 -1.578
C 0.485 3.458 -0.237
C -0.129 2.054 -0.429
C -1.170 -2.459 -0.326
H -2.028 -2.005 0.175
H 2.126 0.038 1.421
C 1.672 2.789 0.490
H -1.341 -1.350 -2.658
SMILES: CN(CC1CCC1)C(=O)CCO